Geometry, computed (isolated molecules, Å, at the energy minimum)

**CO[C@@]1(/C=N\O)CC[C@@H](NC(=O)CC(C)C)CN1, C12H23N3O3**

Rotational constants (GHz): 0.971, 0.165, 0.157

41
CO[C@@]1(/C=N\O)CC[C@@H](NC(=O)CC(C)C)CN1 C12H23N3O3
H 3.501 -1.569 -0.121
H -1.617 1.121 -0.775
C 4.018 -1.752 -1.063
H 4.698 0.092 -3.917
H -0.323 2.036 0.004
N -1.911 1.539 1.247
H -5.166 1.070 -0.587
C -4.406 1.410 0.110
N 0.580 -0.389 -0.810
C -0.250 -0.090 0.340
O 2.194 1.089 -0.264
H -4.886 1.940 0.936
H 5.762 -1.027 -3.064
H -4.649 0.681 2.826
H 5.052 -2.010 -0.832
H -2.870 -1.668 1.929
C -1.023 1.213 0.138
C 1.759 0.246 -1.032
H -1.582 1.512 4.962
H -1.390 1.831 2.062
H -0.674 -2.156 0.781
C -3.573 0.796 2.867
H 3.558 -2.617 -1.545
C 4.720 -0.784 -3.269
O -1.740 1.245 4.054
H 4.285 -1.621 -3.819
O -3.735 0.242 0.556
H -1.843 -1.378 -0.291
H 0.416 0.034 1.198
H 4.399 0.314 -1.454
H -3.724 2.100 -0.384
H 0.259 -1.067 -1.479
N -3.144 1.135 4.018
H -1.509 -0.845 2.697
C 2.506 -0.161 -2.283
C -1.221 -1.230 0.596
C -2.109 -0.900 1.789
C 3.955 -0.535 -1.976
H 2.006 -0.995 -2.786
H 2.484 0.694 -2.962
C -2.804 0.454 1.604

**CO[C@@]1(/C=N\O)CC[C@H](NC(=O)CC(C)C)CN1, C12H23N3O3**

Rotational constants (GHz): 1.163, 0.152, 0.147

41
CO[C@@]1(/C=N\O)CC[C@H](NC(=O)CC(C)C)CN1 C12H23N3O3
H 2.217 -1.329 5.442
C 0.051 -0.362 -0.002
C -0.835 1.027 -1.819
H -0.251 3.108 -1.887
H -1.692 4.040 -4.497
C -0.082 -1.028 3.580
H 2.263 -1.665 2.307
C 0.141 -1.996 2.425
H -1.909 2.756 -2.375
H -1.023 -2.715 0.959
C 1.408 -1.669 1.636
H -1.369 0.143 1.520
O 1.803 -1.602 4.621
H -0.994 -0.446 3.579
H -0.522 -4.841 3.893
H -0.362 3.704 -5.606
H 1.312 1.871 -5.074
H -0.446 -3.314 4.793
C 1.282 -0.347 0.888
H 2.176 -0.167 0.290
N -0.096 0.907 -0.686
C -0.443 2.365 -3.907
C -0.647 -3.765 3.820
H -2.059 -0.766 0.181
O 0.297 -3.324 2.855
H 1.542 -2.488 0.925
N -1.065 -1.926 1.595
H -0.042 4.487 -4.060
C 1.009 1.920 -4.029
H 1.199 0.478 1.605
C -0.650 3.727 -4.556
H 0.379 1.715 -0.326
H 1.670 2.628 -3.523
H 1.163 0.935 -3.588
C -1.190 -0.688 0.832
H -1.075 1.630 -4.407
O -1.420 0.075 -2.312
N 0.644 -0.818 4.607
H 0.160 -1.134 -0.768
C -0.878 2.405 -2.442
H -1.666 -3.534 3.510

**CO[C@@]1(/C=N/OC#N)CN[C@@H](C(=O)O)[C@@H]1Br, C8H10BrN3O4**

Rotational constants (GHz): 0.597, 0.279, 0.215

26
CO[C@@]1(/C=N/OC#N)CN[C@@H](C(=O)O)[C@@H]1Br C8H10BrN3O4
H -0.833 -0.028 2.409
O -1.304 0.254 0.402
O 1.239 3.607 -0.738
C -0.269 -2.072 -0.759
N 0.688 -1.889 0.345
H -0.665 1.646 1.820
H -1.345 -0.555 -1.914
C 0.217 1.650 -0.748
C 2.275 4.222 -0.252
C -1.249 0.728 1.742
H 0.049 -2.852 -1.448
H 1.144 -0.132 1.459
O -1.656 -2.831 1.058
H -0.461 2.141 -1.440
N 3.180 4.827 0.147
N 1.208 2.247 -0.227
H 1.510 -2.457 0.209
O -2.608 -2.569 -0.946
C -0.376 -0.724 -1.459
H -2.277 0.926 2.028
C -0.076 0.245 -0.312
C 1.055 -0.461 0.427
Br 0.959 -0.547 -2.860
H -0.750 -2.628 1.369
H 1.995 -0.248 -0.080
C -1.648 -2.501 -0.231

**CO[C@@]1(/C=N/OC(F)F)CC[C@@H](N)[C@@H]1OCNN, C9H18F2N4O3**

Rotational constants (GHz): 0.495, 0.260, 0.186

36
CO[C@@]1(/C=N/OC(F)F)CC[C@@H](N)[C@@H]1OCNN C9H18F2N4O3
H 3.227 -0.648 -0.188
H -3.457 0.014 3.432
F 3.796 1.348 3.134
H 0.826 0.147 -3.186
F 2.340 1.769 4.679
H -2.034 0.476 2.750
C -0.791 -0.707 -0.689
H 0.193 1.775 -0.678
H -3.517 -0.317 -0.543
O 1.674 0.675 2.931
H -0.271 1.518 -3.063
C 0.107 0.645 -2.533
N -3.555 0.137 1.457
N -1.066 -1.586 -2.973
H -3.624 1.134 1.287
H -0.927 -1.776 -0.505
H -0.167 -2.050 -2.918
H 3.296 -2.010 -1.325
C 2.507 1.678 3.357
C -2.916 -0.487 0.354
C 2.812 -1.062 -1.109
C -1.017 -0.365 -2.177
H 2.298 2.625 2.868
C 0.768 1.014 -1.203
H -2.836 -1.556 0.555
H -1.991 0.118 -2.260
N 1.508 0.821 1.532
H 1.788 1.377 -1.295
O 1.427 -1.343 -0.978
H 0.671 -1.054 1.685
H -1.221 -1.361 -3.947
H 3.003 -0.368 -1.929
O -1.606 0.055 0.177
C 0.651 -0.285 -0.413
C 0.935 -0.208 1.055
N -2.832 -0.141 2.655

**CO[C@@]1(/C=N/OC(F)F)CC[C@H](N)[C@H]1OCNN, C9H18F2N4O3**

Rotational constants (GHz): 0.510, 0.271, 0.216

36
CO[C@@]1(/C=N/OC(F)F)CC[C@H](N)[C@H]1OCNN C9H18F2N4O3
H -0.267 -0.551 -1.020
H 0.699 -2.342 1.214
H -3.756 -0.870 -1.297
N 0.568 1.967 -0.863
C 1.639 -2.307 -0.723
C 1.242 0.566 2.543
H 1.946 0.668 3.364
N -3.445 -1.188 -0.390
H 0.938 1.561 2.210
C 0.410 -2.182 0.171
H 1.308 -2.526 -1.739
H 2.443 -0.499 -1.660
H -0.353 -3.967 -0.467
O -0.975 -0.350 0.904
F -0.971 4.294 -0.566
H 0.358 0.025 2.871
H -1.744 0.847 -0.597
H -0.803 3.325 -2.290
O 0.928 3.295 -1.191
C 1.419 -0.028 0.201
H -1.998 1.417 1.070
N -3.291 -0.036 0.436
C -0.208 3.937 -1.619
O 1.936 -0.141 1.520
H 3.311 -0.960 -0.197
F 0.202 5.055 -2.220
C 0.051 -0.713 0.017
C 2.330 -0.923 -0.664
H -3.551 -0.299 1.376
H -2.561 -1.674 -0.511
C 1.509 1.409 -0.218
C -1.992 0.543 0.419
H -1.345 -3.155 0.524
H 2.300 -3.110 -0.405
H 2.415 1.954 0.040
N -0.694 -3.041 -0.243

**COC1(/C=N/c2cccc(O)c2)CCCCC1, C14H19NO2**

Rotational constants (GHz): 1.040, 0.210, 0.198

36
COC1(/C=N/c2cccc(O)c2)CCCCC1 C14H19NO2
H -0.317 -0.840 -3.942
H 2.848 1.041 5.427
H 2.469 -0.681 1.528
C -1.855 -0.327 -1.016
H -0.881 1.321 3.305
C 0.151 1.009 3.361
H -2.009 -2.779 -2.303
C -0.773 2.258 -1.798
H -1.856 2.235 -1.937
O -0.169 1.038 -2.177
C 0.375 0.273 0.004
H -2.326 0.529 -0.533
H -1.916 -1.147 -0.298
C 0.928 1.276 4.477
H 4.490 -0.079 4.311
C 2.794 0.147 3.474
H -2.407 -2.162 -3.899
H 1.380 0.684 -0.148
C 0.288 -1.251 -1.926
H 0.263 -2.081 -1.215
H 0.056 -2.531 -3.638
C 2.034 -0.114 2.339
H -0.560 2.512 -0.756
O 4.076 -0.320 3.479
H -0.350 3.025 -2.441
H -3.617 -0.915 -2.101
H -2.540 0.139 -3.004
C 2.251 0.847 4.545
C 0.715 0.328 2.280
C -0.424 -1.647 -3.216
C -0.377 -0.043 -1.263
H 1.335 -1.010 -2.121
N -0.108 0.068 1.161
C -2.568 -0.705 -2.310
C -1.904 -1.912 -2.964
H 0.502 1.814 5.312